Computed reaction energies (gas phase, 298.15 K, ±2 kJ/mol)

reaction	type	ΔH (kJ/mol)	ΔG (kJ/mol)
Nc1nc(O)c(Cl)[nH]1 + hydrogen chloride, Cl → Nc1nc(O)c[nH]1 + chlorine, ClCl	reverse of the chlorination of the aromatic ring	105	104
Nc1nc(O)c([N+](=O)[O-])[nH]1 + water, O → Nc1nc(O)c[nH]1 + nitric acid, O[N+](=O)[O-]	reverse of the nitration of the aromatic ring with nitric acid	148	139
CC(CNCCl)=NO + water, O → CC(=O)CNCCl + hydroxylamine, NO	reverse of the oxime formation	41	34
COC(C)(O)CNCCl → CC(=O)CNCCl + methanol, CO	reverse of the addition of methanol to the carbonyl group	18	-38